Bond lengths and angles of COc1ccccc1C(=O)N[C@H]1CCN(C(C)C)[C@H](N(C)C)N1, calculated (gas phase, atoms numbered as in the SMILES, hydrogens last)

| bond | length (Å) |
| --- | --- |
| C1-O2 | 1.431 |
| O2-C3 | 1.381 |
| C3:C4 | 1.390 |
| C4:C5 | 1.388 |
| C5:C6 | 1.392 |
| C6:C7 | 1.387 |
| C7:C8 | 1.396 |
| C8-C9 | 1.502 |
| C9=O10 | 1.226 |
| C9-N11 | 1.351 |
| N11-C12 | 1.451 |
| C12-C13 | 1.524 |
| C13-C14 | 1.531 |
| C14-N15 | 1.456 |
| N15-C16 | 1.467 |
| C16-C17 | 1.532 |
| C16-C18 | 1.525 |
| N15-C19 | 1.448 |
| C19-N20 | 1.460 |
| N20-C21 | 1.454 |
| N20-C22 | 1.455 |
| C19-N23 | 1.463 |
| C8:C3 | 1.399 |
| N23-C12 | 1.463 |

| angle | value (degrees) |
| --- | --- |
| C1-O2-C3 | 112.6 |
| O2-C3-C4 | 117.6 |
| O2-C3-C8 | 121.7 |
| C4-C3-C8 | 120.7 |
| C3-C4-C5 | 120.1 |
| C4-C5-C6 | 119.9 |
| C5-C6-C7 | 119.8 |
| C6-C7-C8 | 121.2 |
| C7-C8-C9 | 116.6 |
| C7-C8-C3 | 118.4 |
| C9-C8-C3 | 125.0 |
| C8-C9-O10 | 120.5 |
| C8-C9-N11 | 116.2 |
| O10-C9-N11 | 123.3 |